## Computed bond strengths of Oc1ccccc1SC1CCCCC1O (isolated molecules, 298.15 K, ±0.03 eV)

bond: radicals formed | bond dissociation enthalpy (eV)
- C-O: hydroxyl radical ([OH]) + OC1CCCCC1Sc1[c]cccc1 | 4.980
- C-H: Oc1[c]cccc1SC1CCCCC1O + hydrogen atom ([H]) | 4.971
- C-H: Oc1cc[c]cc1SC1CCCCC1O + hydrogen atom ([H]) | 4.932
- C-H: Oc1ccc[c]c1SC1CCCCC1O + hydrogen atom ([H]) | 4.898
- C-H: Oc1c[c]ccc1SC1CCCCC1O + hydrogen atom ([H]) | 4.889
- O-H: [O]C1CCCCC1Sc1ccccc1O + hydrogen atom ([H]) | 4.628
- C-H: Oc1ccccc1SC1CCC[CH]C1O + hydrogen atom ([H]) | 4.347
- C-H: Oc1ccccc1SC1[CH]CCCC1O + hydrogen atom ([H]) | 4.302
- C-H: Oc1ccccc1SC1C[CH]CCC1O + hydrogen atom ([H]) | 4.294
- C-H: Oc1ccccc1SC1CC[CH]CC1O + hydrogen atom ([H]) | 4.279
- C-O: Oc1ccccc1SC1[CH]CCCC1 + hydroxyl radical ([OH]) | 4.160
- C-H: O[C]1CCCCC1Sc1ccccc1O + hydrogen atom ([H]) | 4.139
- C-H: Oc1ccccc1S[C]1CCCCC1O + hydrogen atom ([H]) | 4.102
- C-S: Oc1[c]cccc1 + OC1CCCCC1[S] | 3.962
- O-H: [O]c1ccccc1SC1CCCCC1O + hydrogen atom ([H]) | 3.847
- C-S: Oc1ccccc1[S] + OC1[CH]CCCC1 | 2.873